Conformers (computed, gas phase, atoms numbered as in the SMILES, hydrogens last, from a machine-learned potential, ±0.1 kcal/mol)

**CC(=O)NCSC(=O)Cc1ccc([N+](=O)[O-])cc1**

conformer: shape | ΔE (kcal/mol)
1: C1-C2-N4-C5 -171°; C2-N4-C5-S6 80°; N4-C5-S6-C7 67°; C5-S6-C7-O8 2°; S6-C7-C9-C10 102° | 0.00
2: C1-C2-N4-C5 -172°; C2-N4-C5-S6 80°; N4-C5-S6-C7 67°; C5-S6-C7-O8 2°; S6-C7-C9-C10 104° | 0.05
3: C1-C2-N4-C5 -173°; C2-N4-C5-S6 85°; N4-C5-S6-C7 69°; C5-S6-C7-O8 -3°; S6-C7-C9-C10 179° | 1.20

**CC(=O)NCSC(C)=O**

1: C1-C2-N4-C5 -174°; C2-N4-C5-S6 88°; N4-C5-S6-C7 68°; C5-S6-C7-C8 176° | 0.00
2: C1-C2-N4-C5 174°; C2-N4-C5-S6 -87°; N4-C5-S6-C7 -68°; C5-S6-C7-C8 -178° | 0.02
3: C1-C2-N4-C5 -172°; C2-N4-C5-S6 85°; N4-C5-S6-C7 68°; C5-S6-C7-C8 -180° | 0.03
4: C1-C2-N4-C5 176°; C2-N4-C5-S6 -88°; N4-C5-S6-C7 -68°; C5-S6-C7-C8 -178° | 0.19
5: C1-C2-N4-C5 16°; C2-N4-C5-S6 77°; N4-C5-S6-C7 69°; C5-S6-C7-C8 -179° | 3.28

18
CC(=O)NCSC(C)=O conformer 1, 0.00 kcal/mol
C 2.563 0.814 1.542
C 1.880 -0.408 0.983
O 1.942 -1.496 1.526
N 1.209 -0.222 -0.192
C 0.424 -1.273 -0.754
S -1.297 -1.312 -0.158
C -1.838 0.194 -0.907
C -3.302 0.485 -0.716
O -1.093 0.922 -1.525
H 3.629 0.609 1.614
H 2.407 1.703 0.935
H 2.188 0.988 2.547
H 1.024 0.708 -0.525
H 0.388 -1.173 -1.834
H 0.854 -2.228 -0.466
H -3.739 -0.126 0.070
H -3.425 1.541 -0.488
H -3.814 0.275 -1.654

18
CC(=O)NCSC(C)=O conformer 2, 0.02 kcal/mol
C 0.103 -2.048 -2.309
C 0.600 -0.671 -1.950
O 1.686 -0.254 -2.308
N -0.265 0.096 -1.221
C 0.144 1.368 -0.718
S 0.982 1.290 0.898
C -0.414 0.789 1.857
C -0.139 0.661 3.331
O -1.499 0.562 1.366
H -0.850 -2.291 -1.846
H 0.001 -2.106 -3.391
H 0.853 -2.773 -2.005
H -1.064 -0.327 -0.783
H 0.866 1.804 -1.401
H -0.720 2.014 -0.600
H -0.746 1.397 3.856
H -0.448 -0.329 3.659
H 0.909 0.820 3.567

18
CC(=O)NCSC(C)=O conformer 3, 0.03 kcal/mol
C -0.037 1.404 -2.708
C 0.608 0.219 -2.038
O 1.761 -0.107 -2.249
N -0.193 -0.474 -1.173
C 0.356 -1.503 -0.351
S 1.085 -0.899 1.206
C -0.415 -0.373 1.977
C -0.228 0.221 3.347
O -1.495 -0.457 1.434
H 0.251 1.410 -3.756
H -1.121 1.399 -2.623
H 0.351 2.311 -2.248
H -1.071 -0.081 -0.880
H -0.417 -2.217 -0.086
H 1.168 -1.988 -0.882
H -0.383 1.297 3.277
H -0.985 -0.189 4.011
H 0.765 0.028 3.743

18
CC(=O)NCSC(C)=O conformer 4, 0.19 kcal/mol
C 0.221 -3.068 0.428
C 0.123 -1.780 1.205
O -0.452 -1.703 2.274
N 0.767 -0.711 0.649
C 0.678 0.582 1.245
S -0.742 1.570 0.672
C -0.195 1.812 -0.996
C -1.117 2.667 -1.821
O 0.825 1.319 -1.423
H 0.933 -3.720 0.932
H 0.547 -2.918 -0.599
H -0.749 -3.556 0.441
H 1.078 -0.751 -0.305
H 0.539 0.470 2.316
H 1.575 1.153 1.027
H -0.747 2.706 -2.841
H -1.159 3.671 -1.402
H -2.124 2.255 -1.802

**CC(=O)OCC(=O)SCBr**

1: C1-C2-O4-C5 177°; C2-O4-C5-C6 -79°; O4-C5-C6-O7 165°; C5-C6-S8-C9 -178°; C6-S8-C9-Br10 85° | 0.00
2: C1-C2-O4-C5 175°; C2-O4-C5-C6 -70°; O4-C5-C6-O7 -14°; C5-C6-S8-C9 173°; C6-S8-C9-Br10 -85° | 0.33
3: C1-C2-O4-C5 -174°; C2-O4-C5-C6 74°; O4-C5-C6-O7 4°; C5-C6-S8-C9 -180°; C6-S8-C9-Br10 -89° | 0.92
4: C1-C2-O4-C5 176°; C2-O4-C5-C6 -70°; O4-C5-C6-O7 -14°; C5-C6-S8-C9 177°; C6-S8-C9-Br10 -176° | 1.98

17
CC(=O)OCC(=O)SCBr conformer 1, 0.00 kcal/mol
C -2.948 0.247 -0.417
C -1.641 -0.345 -0.836
O -1.358 -1.512 -0.858
O -0.761 0.631 -1.191
C 0.528 0.156 -1.550
C 1.379 -0.184 -0.342
O 2.383 -0.837 -0.428
S 0.788 0.528 1.185
C 2.099 -0.066 2.236
Br 3.668 1.078 2.250
H -3.326 0.907 -1.194
H -2.792 0.844 0.480
H -3.655 -0.549 -0.215
H 1.013 0.970 -2.084
H 0.469 -0.728 -2.179
H 2.430 -1.039 1.891
H 1.726 -0.101 3.252

17
CC(=O)OCC(=O)SCBr conformer 2, 0.33 kcal/mol
C 1.702 -2.585 -1.102
C 0.903 -1.777 -0.131
O -0.191 -2.043 0.290
O 1.571 -0.654 0.233
C 0.825 0.210 1.065
C -0.315 0.863 0.303
O -0.412 0.861 -0.892
S -1.469 1.672 1.395
C -2.475 2.457 0.152
Br -1.786 4.171 -0.448
H 1.234 -3.553 -1.236
H 1.731 -2.054 -2.052
H 2.724 -2.697 -0.750
H 0.426 -0.317 1.932
H 1.511 0.989 1.391
H -3.456 2.640 0.574
H -2.520 1.817 -0.722

17
CC(=O)OCC(=O)SCBr conformer 3, 0.92 kcal/mol
C -2.926 0.065 1.437
C -1.510 -0.371 1.242
O -1.136 -1.467 0.927
O -0.653 0.662 1.459
C 0.693 0.363 1.161
C 0.918 0.306 -0.341
O 0.077 0.565 -1.156
S 2.594 -0.153 -0.750
C 2.448 -0.098 -2.525
Br 1.890 -1.781 -3.314
H -3.203 0.715 0.609
H -3.024 0.635 2.357
H -3.573 -0.805 1.452
H 1.000 -0.585 1.602
H 1.289 1.173 1.576
H 1.698 0.637 -2.796
H 3.419 0.140 -2.940

17
CC(=O)OCC(=O)SCBr conformer 4, 1.98 kcal/mol
C 1.186 0.026 3.072
C 1.165 -0.210 1.596
O 1.830 0.357 0.772
O 0.271 -1.178 1.274
C 0.130 -1.385 -0.116
C -0.563 -0.205 -0.781
O -1.149 0.654 -0.177
S -0.456 -0.259 -2.551
C -1.461 1.201 -2.864
Br -1.664 1.395 -4.772
H 1.294 -0.918 3.600
H 0.237 0.468 3.370
H 2.000 0.698 3.319
H -0.499 -2.266 -0.230
H 1.094 -1.556 -0.594
H -2.446 1.088 -2.429
H -0.969 2.089 -2.488

**CC(=O)OCC(=O)SCC(C)(C)C**

1: C1-C2-O4-C5 177°; C2-O4-C5-C6 -77°; O4-C5-C6-O7 167°; C5-C6-S8-C9 177°; C6-S8-C9-C10 -98° | 0.00
2: C1-C2-O4-C5 -176°; C2-O4-C5-C6 68°; O4-C5-C6-O7 17°; C5-C6-S8-C9 -178°; C6-S8-C9-C10 -99° | 0.46
3: C1-C2-O4-C5 175°; C2-O4-C5-C6 -73°; O4-C5-C6-O7 -6°; C5-C6-S8-C9 178°; C6-S8-C9-C10 -100° | 0.93
4: C1-C2-O4-C5 173°; C2-O4-C5-C6 -72°; O4-C5-C6-O7 -9°; C5-C6-S8-C9 177°; C6-S8-C9-C10 172° | 2.17
5: C1-C2-O4-C5 -176°; C2-O4-C5-C6 72°; O4-C5-C6-O7 7°; C5-C6-S8-C9 -178°; C6-S8-C9-C10 -177° | 2.20

**CC(=O)OCC(=O)SCc1ccc(C)cc1**

1: C1-C2-O4-C5 -177°; C2-O4-C5-C6 84°; O4-C5-C6-O7 -171°; C5-C6-S8-C9 178°; C6-S8-C9-C10 -88° | 0.00
2: C1-C2-O4-C5 -177°; C2-O4-C5-C6 70°; O4-C5-C6-O7 16°; C5-C6-S8-C9 -172°; C6-S8-C9-C10 83° | 0.33
3: C1-C2-O4-C5 174°; C2-O4-C5-C6 -72°; O4-C5-C6-O7 -8°; C5-C6-S8-C9 178°; C6-S8-C9-C10 96° | 0.39
4: C1-C2-O4-C5 -175°; C2-O4-C5-C6 68°; O4-C5-C6-O7 13°; C5-C6-S8-C9 -179°; C6-S8-C9-C10 -99° | 0.40
5: C1-C2-O4-C5 -179°; C2-O4-C5-C6 171°; O4-C5-C6-O7 -23°; C5-C6-S8-C9 174°; C6-S8-C9-C10 -174° | 3.23

**CC(=O)OCSC(=O)CC(C)C**

1: C1-C2-O4-C5 177°; C2-O4-C5-S6 -77°; O4-C5-S6-C7 -92°; C5-S6-C7-O8 -4°; S6-C7-C9-C10 138° | 0.00
2: C1-C2-O4-C5 177°; C2-O4-C5-S6 -76°; O4-C5-S6-C7 -93°; C5-S6-C7-O8 0°; S6-C7-C9-C10 -139° | 0.05
3: C1-C2-O4-C5 -177°; C2-O4-C5-S6 -179°; O4-C5-S6-C7 -84°; C5-S6-C7-O8 -1°; S6-C7-C9-C10 -123° | 1.39
4: C1-C2-O4-C5 176°; C2-O4-C5-S6 -179°; O4-C5-S6-C7 82°; C5-S6-C7-O8 4°; S6-C7-C9-C10 -151° | 1.49
5: C1-C2-O4-C5 -176°; C2-O4-C5-S6 179°; O4-C5-S6-C7 -82°; C5-S6-C7-O8 1°; S6-C7-C9-C10 82° | 1.90